# Geometry, calculated (gas phase, Å, at the energy minimum)

## C[C@H](Cc1ccccc1)CC1CC1, C13H18

31
C13H18
H -0.868 0.422 -0.537
H -1.402 -2.004 -2.342
C 1.872 0.897 1.296
H -0.597 3.635 2.421
H 0.970 -1.250 -0.367
H 0.562 0.361 -2.593
C 1.394 3.218 1.737
C -0.135 -0.340 -3.029
C 0.572 0.536 1.657
C 0.134 -0.900 1.573
C -0.268 -2.918 0.151
C 0.099 2.872 2.104
H -1.224 -3.122 0.636
H 3.291 2.485 1.049
C 2.281 2.225 1.333
H -0.306 -3.332 -0.856
H 0.255 -0.918 -3.853
H 0.849 -1.529 2.111
H -2.172 -0.254 -3.922
C -1.060 -0.651 -0.634
H 0.507 -3.453 0.702
H -0.830 -1.019 2.074
C -0.306 1.540 2.062
C -1.586 0.059 -3.071
C 0.012 -1.421 0.135
H -1.317 1.278 2.343
H -2.034 -0.837 -0.166
C -1.123 -0.987 -2.100
H 2.569 0.130 0.985
H -1.850 1.025 -2.667
H 1.710 4.251 1.767

Rotational constants (GHz): 1.172, 0.472, 0.402

## C[C@H](Cc1ccccc1)CS(C)(=O)=O, C11H16O2S

30
C11H16O2S
H 0.265 0.201 2.622
C -3.382 0.591 0.922
C 1.158 -0.897 -0.554
H -4.295 0.183 1.332
H 0.280 -0.499 -1.066
H 1.084 1.157 1.395
H -2.285 2.702 -1.484
H -0.882 -2.104 0.794
H -0.109 2.065 -0.495
H -2.127 -0.439 2.321
H 1.378 -1.894 -0.939
C -2.253 2.002 -0.661
S 2.554 0.098 -1.026
O 3.724 -0.455 -0.406
C -0.962 0.751 0.966
H 2.866 -1.238 -2.949
H -0.084 -2.237 2.361
O 2.242 1.488 -0.833
C -2.157 0.237 1.476
H -4.386 1.753 -0.580
C 0.369 0.349 1.545
C -3.434 1.473 -0.152
C 0.953 -0.953 0.962
H 1.934 -1.100 1.420
C -1.028 1.645 -0.106
H 1.745 0.136 -3.241
H 3.501 0.422 -3.109
C 2.667 -0.186 -2.766
H 0.576 -3.085 0.963
C 0.088 -2.167 1.287

Rotational constants (GHz): 1.132, 0.379, 0.323

## CC(Cc1ccccc1)Cc1ccccc1, C16H18

34
C16H18
C 0.474 3.979 -0.404
C -1.749 1.089 0.660
H -2.201 1.681 -1.965
C 2.612 -3.797 0.268
C 2.942 -2.445 0.264
H -0.714 -3.522 -0.320
H -1.326 -1.263 -0.783
C -1.118 2.165 -0.181
H 0.617 4.884 -2.348
C -0.831 3.298 -2.304
C -0.811 -0.092 0.944
H -1.707 -0.540 2.864
C 0.311 -3.217 -0.155
H 3.967 -2.138 0.422
H 2.221 -0.437 0.041
H -2.648 0.714 0.165
C 0.135 4.127 -1.745
H 0.115 2.901 1.414
C 0.629 -1.860 -0.161
C -1.457 -1.051 1.934
C -0.148 3.006 0.369
H -0.796 -1.884 2.169
H 1.219 4.624 0.040
C -0.427 -0.808 -0.357
C -1.450 2.325 -1.525
C 1.293 -4.180 0.057
H -2.380 -1.461 1.517
H 3.376 -4.544 0.429
H -0.070 -0.069 -1.078
H -1.103 3.408 -3.344
H -2.066 1.514 1.615
H 1.027 -5.228 0.056
H 0.107 0.307 1.389
C 1.958 -1.487 0.051

Rotational constants (GHz): 1.040, 0.263, 0.239

## C[C@H](Cc1ccccc1)S(C)(=O)=O, C10H14O2S

27
C10H14O2S
H 1.832 0.039 1.643
C 0.414 1.751 -0.910
C 0.498 1.032 0.281
H -3.205 -0.432 1.623
C 1.750 0.588 0.712
H -2.623 -2.053 2.013
C -0.740 0.705 1.071
C 1.555 2.009 -1.663
H 1.473 2.564 -2.587
H 3.853 0.489 0.306
C -0.067 -1.702 -1.402
O -2.261 -0.297 -1.261
H 3.680 1.746 -1.821
H -1.583 1.286 0.697
C -1.144 -0.772 1.072
C -2.348 -1.003 1.979
H -0.309 -1.404 1.385
H -0.587 0.984 2.116
H -2.103 -0.662 2.984
H 0.498 -0.787 -1.550
C 2.890 0.840 -0.040
H -0.367 -2.131 -2.356
H -0.555 2.084 -1.257
O -2.250 -2.629 -0.404
S -1.590 -1.364 -0.571
C 2.795 1.549 -1.234
H 0.494 -2.432 -0.825

Rotational constants (GHz): 1.376, 0.481, 0.440

## C[C@H](Cl)CS, C3H7ClS

12
C3H7ClS
C 0.022 -0.426 0.308
H 0.463 1.441 -0.660
H -1.572 -0.622 1.745
H 2.715 0.045 -0.759
H -0.416 0.277 -1.651
C -1.340 -0.049 0.851
H -1.371 1.010 1.101
H 0.078 -1.488 0.079
S 1.877 -0.162 -1.781
H -2.101 -0.253 0.097
C 0.386 0.386 -0.919
Cl 1.257 -0.158 1.589

Rotational constants (GHz): 4.568, 1.939, 1.437

## C[C@H](N)CS, C3H9NS

14
C3H9NS
H 0.029 -1.657 1.318
S 1.489 1.321 -1.648
C -0.529 -0.721 1.352
H -1.581 -0.960 1.502
H 1.545 0.884 0.713
H 1.689 -0.573 -0.278
H 0.877 2.443 -1.252
H -0.191 -0.136 2.206
C 1.139 0.359 -0.149
H -1.789 -0.964 -0.963
C -0.334 0.045 0.055
N -0.801 -0.773 -1.058
H -0.871 1.002 0.130
H -0.672 -0.272 -1.928

Rotational constants (GHz): 8.006, 2.172, 1.839